Tautomers (computed, gas phase, 298.15 K, from a machine-learned potential, ±0.7 kcal/mol)

tautomer A: tautomer B; ΔH (A to B) (kcal/mol); ΔG (A to B) (kcal/mol)
CC(C)(C)N1CCc2c(C(F)F)nc3nc(NN)nnc3c21: CC(C)(C)N1CCc2c(C(F)F)nc3c(c21)NNC(N=N)=N3; 26.4; 27.2
CC(C)(C)N1CCc2c(C(F)F)nc3nc(NN)nnc3c21: CC(C)(C)N1CCc2c(C(F)F)[nH]c3nc(=NN)nnc-3c21; 14.9; 15.3
CC(C)(C)N1CCc2c(C(F)F)nc3nc(NN)nnc3c21: CC(C)(C)N1CCc2c(C(F)F)nc3nc(=NN)[nH]nc3c21; 18.1; 18.4
CC(C)(C)N1CCc2c(C(F)F)nc3nc(NN)nnc3c21: CC(C)(C)N1CCc2c(C(F)F)nc3c(c21)NN=C(N=N)N3; 10.8; 11.8
CC(C)(C)COC(=O)C(O)C#N: CC(C)(C)COC(O)=C(O)C#N; 19.9; 19.9
CC(C)(C)COC(=O)C(O)C#N: CC(C)(C)COC(O)C(=O)C#N; 18.3; 18.0
CCCN(C)C(=O)CC(F)(F)F: CCCN(C)C(O)=CC(F)(F)F; 18.7; 18.7
CC(=O)NCc1ccc(C(F)(F)F)cc1: CC(O)=NCc1ccc(C(F)(F)F)cc1; 13.3; 13.7
CC(=O)NCc1ccc(C(F)(F)F)cc1: C=C(O)NCc1ccc(C(F)(F)F)cc1; 24.4; 25.3